Calculated conformers (gas phase, atoms numbered as in the SMILES, hydrogens last, ±0.4 kJ/mol)

**C=CN[C@H](C)C(=O)O**

| conformer | shape | relative energy (kJ/mol) |
| --- | --- | --- |
| 1 | C1-C2-N3-C4 13°; C2-N3-C4-C5 -87°; N3-C4-C6-O7 0°; C4-C6-O8-H17 180° | 0.00 |
| 2 | C1-C2-N3-C4 13°; C2-N3-C4-C5 -178°; N3-C4-C6-O7 -142°; C4-C6-O8-H17 179° | 3.10 |
| 3 | C1-C2-N3-C4 -17°; C2-N3-C4-C5 -158°; N3-C4-C6-O7 -161°; C4-C6-O8-H17 -6° | 3.47 |
| 4 | C1-C2-N3-C4 -153°; C2-N3-C4-C5 -82°; N3-C4-C6-O7 -5°; C4-C6-O8-H17 179° | 9.63 |
| 5 | C1-C2-N3-C4 12°; C2-N3-C4-C5 -85°; N3-C4-C6-O7 162°; C4-C6-O8-H17 -179° | 9.77 |

**C=CN[C@H](O)C(=O)O**

| conformer | shape | relative energy (kJ/mol) |
| --- | --- | --- |
| 1 | C1-C2-N3-C4 20°; C2-N3-C4-O5 -82°; N3-C4-O5-H14 -28°; N3-C4-C6-O7 -35°; C4-C6-O8-H15 -8°; hydrogen bond O8-H···O5 1.98 Å | 0.00 |
| 2 | C1-C2-N3-C4 -149°; C2-N3-C4-O5 54°; N3-C4-O5-H14 -135°; N3-C4-C6-O7 143°; C4-C6-O8-H15 10°; hydrogen bond O5-H···O7 2.08 Å | 5.42 |
| 3 | C1-C2-N3-C4 18°; C2-N3-C4-O5 -83°; N3-C4-O5-H14 -36°; N3-C4-C6-O7 -6°; C4-C6-O8-H15 179° | 5.67 |
| 4 | C1-C2-N3-C4 14°; C2-N3-C4-O5 57°; N3-C4-O5-H14 -137°; N3-C4-C6-O7 145°; C4-C6-O8-H15 12°; hydrogen bond O5-H···O7 2.08 Å | 6.64 |
| 5 | C1-C2-N3-C4 -25°; C2-N3-C4-O5 -135°; N3-C4-O5-H14 -108°; N3-C4-C6-O7 108°; C4-C6-O8-H15 177°; hydrogen bond O5-H···O7 2.04 Å | 7.35 |

**C=CN[C@H](S)C(=O)O**

| conformer | shape | relative energy (kJ/mol) |
| --- | --- | --- |
| 1 | C1-C2-N3-C4 -9°; C2-N3-C4-S5 -67°; N3-C4-S5-H14 -65°; N3-C4-C6-O7 36°; C4-C6-O8-H15 -176° | 0.00 |
| 2 | C1-C2-N3-C4 154°; C2-N3-C4-S5 -62°; N3-C4-S5-H14 175°; N3-C4-C6-O7 22°; C4-C6-O8-H15 -177° | 7.04 |
| 3 | C1-C2-N3-C4 15°; C2-N3-C4-S5 -82°; N3-C4-S5-H14 -62°; N3-C4-C6-O7 -16°; C4-C6-O8-H15 -13°; hydrogen bond N3-H···O7 2.14 Å | 8.41 |
| 4 | C1-C2-N3-C4 144°; C2-N3-C4-S5 -67°; N3-C4-S5-H14 39°; N3-C4-C6-O7 19°; C4-C6-O8-H15 -177° | 9.02 |
| 5 | C1-C2-N3-C4 -12°; C2-N3-C4-S5 -164°; N3-C4-S5-H14 -65°; N3-C4-C6-O7 -136°; C4-C6-O8-H15 178° | 9.57 |